Computed conformers (isolated molecules, atoms numbered as in the SMILES, hydrogens last, machine-learned potential, ±0.004 eV):

C[C@@H](C(F)(F)F)[C@](C)(S)n1nnc(/C=N/O)n1:

conformer: shape | relative energy (eV)
- 1: C1-C2-C3-F4 172°; C1-C2-C7-C8 -75°; C2-C7-S9-H25 -62°; C2-C7-N10-N11 -113°; N12-C13-C14-N15 -178° | 0.000
- 2: C1-C2-C3-F4 50°; C1-C2-C7-C8 -76°; C2-C7-S9-H25 -62°; C2-C7-N10-N11 64°; N12-C13-C14-N15 -178° | 0.029
- 3: C1-C2-C3-F4 51°; C1-C2-C7-C8 -75°; C2-C7-S9-H25 -61°; C2-C7-N10-N11 -111°; N12-C13-C14-N15 2° | 0.032
- 4: C1-C2-C3-F4 174°; C1-C2-C7-C8 54°; C2-C7-S9-H25 -68°; C2-C7-N10-N11 117°; N12-C13-C14-N15 178° | 0.040
- 5: C1-C2-C3-F4 176°; C1-C2-C7-C8 -69°; C2-C7-S9-H25 -171°; C2-C7-N10-N11 -133°; N12-C13-C14-N15 179° | 0.059

CC(=O)[C@@]1(O)[C@@H](C(=O)O)O[C@@H]2CCCNC[C@@]21S:

- 1: C1-C2-C4-O5 -169°; C2-C4-O5-H22 1°; C4-C6-C7-O8 -49°; C6-C7-O9-H24 -4°; C16-C17-S18-H35 -56°; hydrogen bond O5-H···O3 1.89 Å; hydrogen bond O9-H···O10 1.92 Å | 0.000
- 2: C1-C2-C4-O5 -170°; C2-C4-O5-H22 -4°; C4-C6-C7-O8 -6°; C6-C7-O9-H24 179°; C16-C17-S18-H35 -58°; hydrogen bond O5-H···O3 1.88 Å | 0.030
- 3: C1-C2-C4-O5 12°; C2-C4-O5-H22 68°; C4-C6-C7-O8 -54°; C6-C7-O9-H24 -7°; C16-C17-S18-H35 21°; hydrogen bond O9-H···O10 2.00 Å | 0.070
- 4: C1-C2-C4-O5 -179°; C2-C4-O5-H22 0°; C4-C6-C7-O8 107°; C6-C7-O9-H24 177°; C16-C17-S18-H35 44°; hydrogen bond O5-H···O3 1.87 Å | 0.073
- 5: C1-C2-C4-O5 -175°; C2-C4-O5-H22 0°; C4-C6-C7-O8 108°; C6-C7-O9-H24 178°; C16-C17-S18-H35 162°; hydrogen bond O5-H···O3 1.88 Å | 0.124